## Reaction thermochemistry, calculated (isolated molecules, 298.15 K, ±0.03 eV)

reaction: type | ΔH (eV) | ΔG (eV)
COCCC(N)c1cccs1 + methane, C ⇌ CC(N)c1cccs1 + CCOC: exchange of groups with methane | 0.135 | 0.028
COCCC(N)c1cccs1 + chlorine, ClCl ⇌ COCCC(N)c1ccc(Cl)s1 + hydrogen chloride, Cl: chlorination of the aromatic ring | -1.082 | -1.073
COCCC(N)c1cccs1 + chlorine, ClCl ⇌ NC(CCOCCl)c1cccs1 + hydrogen chloride, Cl: chlorination of a saturated carbon | -1.411 | -1.367
COCCC(N)c1cccs1 + methane, C ⇌ COCCCN + 2-methylthiophene, Cc1cccs1: exchange of groups with methane | 0.265 | 0.124
COc1ccc(C(C)N)cc1 + chlorine, ClCl ⇌ COc1ccc(C(C)(N)Cl)cc1 + hydrogen chloride, Cl: chlorination of a saturated carbon | -1.535 | -1.490
COc1ccc(C(C)N)cc1 + chlorine, ClCl ⇌ COc1ccc(C(C)N)cc1Cl + hydrogen chloride, Cl: chlorination of the aromatic ring | -1.213 | -1.188
COc1ccc(C(C)N)cc1 + nitric acid, O[N+](=O)[O-] ⇌ COc1ccc(C(C)N)cc1[N+](=O)[O-] + water, O: nitration of the aromatic ring with nitric acid | -1.103 | -1.047
COc1ccc(C(C)N)cc1 + methane, C ⇌ ethylamine, CCN + COc1ccc(C)cc1: exchange of groups with methane | 0.250 | 0.121
COc1ccc(C(N)CCCl)cc1 + chlorine, ClCl ⇌ COc1ccc(C(N)CCCl)c(Cl)c1 + hydrogen chloride, Cl: chlorination of the aromatic ring | -1.232 | -1.208
COc1ccc(C(N)CCCl)cc1 + chlorine, ClCl ⇌ COc1ccc(C(N)(Cl)CCCl)cc1 + hydrogen chloride, Cl: chlorination of a saturated carbon | -1.478 | -1.447
COc1ccc(C(N)CCCl)cc1 + water, O ⇌ COc1ccc(C(N)CCO)cc1 + hydrogen chloride, Cl: exchange of chlorine for hydroxyl | 0.222 | 0.265
COc1ccc(C(N)CCCl)cc1 ⇌ C=CC(N)c1ccc(OC)cc1 + hydrogen chloride, Cl: loss of hydrogen chloride | 0.710 | 0.226
COc1ccc(CC(N)c2ccco2)cc1 + chlorine, ClCl ⇌ NC(Cc1ccc(OCCl)cc1)c1ccco1 + hydrogen chloride, Cl: chlorination of a saturated carbon | -1.284 | -1.245
COc1ccc(CC(N)c2ccco2)cc1 + methane, C ⇌ CC(N)c1ccco1 + COc1ccc(C)cc1: exchange of groups with methane | 0.191 | 0.027
COc1ccc(CC(N)c2ccco2)cc1 + methane, C ⇌ CCc1ccc(OC)cc1 + 2-aminomethylfuran, NCc1ccco1: exchange of groups with methane | 0.316 | 0.160
COc1ccc(CC(N)c2ccco2)cc1 + nitric acid, O[N+](=O)[O-] ⇌ COc1ccc(CC(N)c2cc([N+](=O)[O-])co2)cc1 + water, O: nitration of the aromatic ring with nitric acid | -1.187 | -1.110